## Calculated isomers (gas phase, 298.15 K, ±0.2 kcal/mol)

### C8H13FO2

isomer: relative enthalpy (kcal/mol)
- CC[C@H]1[C@H](F)CO[C@@]1(C)C=O: 1.9
- CC[C@H]1[C@H](F)CO[C@]1(C)C=O: 1.0
- CC[C@H]1[C@@H](F)CO[C@]1(C)C=O: 0.5
- CC[C@H]1[C@@H](F)CO[C@@]1(C)C=O: 0.0

### C13H20N4

- CN/C=C(/c1nccc2c1CNCN2)C(C)C: 1.8
- CN/C=C(\c1nccc2c1CNCN2)C(C)C: 0.0

### C5H4FNO2

- C#C/C=N\OC(=O)CF: 0.1
- C#C/C=N/OC(=O)CF: 0.0